Proton affinities (calculated, isolated molecules, 298.15 K, ±0.5 kcal/mol):

CC(C)(C)C1CCCSC1:

| ion formed | atom | proton affinity (kcal/mol) |
| --- | --- | --- |
| CC(C)(C)C1CCC[SH+]C1 | S | 207.9 |

OCc1coc(Br)n1:

| ion formed | atom | proton affinity (kcal/mol) |
| --- | --- | --- |
| OCc1coc(Br)[nH+]1 | N | 212.5 |